## Tautomeric equilibria, computed (isolated molecules, 298.15 K, machine-learned potential, ±0.5 kcal/mol)

| tautomer A | tautomer B | ΔH (A to B) (kcal/mol) | ΔG (A to B) (kcal/mol) | B at equilibrium (%) |
| --- | --- | --- | --- | --- |
| O=CC1C=CC=N1 | O=Cc1ccc[nH]1 | -23.8 | -23.1 | >99 |
| OC=C1C=CC=N1 | O=Cc1ccc[nH]1 | -16.2 | -16.4 | >99 |
| C=CC1CN1C(=C)O | C=CC1CN1C(C)=O | -22.1 | -22.8 | >99 |
| CC(O)=C1CCC1 | acetylcyclobutane (CC(=O)C1CCC1) | -11.4 | -11.5 | >99 |
| C=C(O)C1CCC1 | acetylcyclobutane (CC(=O)C1CCC1) | -11.7 | -12.5 | >99 |
| CC[Si](C)(C)CC(C)(CN)c1ncn[nH]1 | CC[Si](C)(C)CC(C)(CN)c1nnc[nH]1 | 3.8 | 4.0 | <1 |
| CC[Si](C)(C)CC(C)(CN)c1nc[nH]n1 | CC[Si](C)(C)CC(C)(CN)c1nnc[nH]1 | 1.3 | 2.3 | 2 |
| N=C(O)N(C=C=S)c1cc(CCF)ns1 | NC(=O)N(C#CS)c1cc(CCF)ns1 | -9.3 | -10.7 | >99 |
| NC(=O)N(C=C=S)c1cc(CCF)ns1 | NC(=O)N(C#CS)c1cc(CCF)ns1 | 7.9 | 6.7 | <1 |
| N=C(O)N(C#CS)c1cc(CCF)ns1 | NC(=O)N(C#CS)c1cc(CCF)ns1 | -19.1 | -19.9 | >99 |
| C=C(O)OC=C=CCC1CC1 | CC(=O)OC=C=CCC1CC1 | -26.1 | -26.7 | >99 |
| CC=C1C=CC(S(C)(=O)=O)=CN1 | CCc1ccc(S(C)(=O)=O)cn1 | -17.0 | -16.8 | >99 |
| COC(=O)C(COc1ccccc1)=NO | COC(=O)C(COc1ccccc1)N=O | 13.3 | 12.3 | <1 |
| CC(O)=C1CCC(O)=C(C#N)C1 | CC(=O)C1CCC(=O)C(C#N)C1 | -12.3 | -12.5 | >99 |
| CC(=O)C1CC=C(O)C(C#N)C1 | CC(=O)C1CCC(=O)C(C#N)C1 | -8.6 | -8.6 | >99 |
| C=C(O)C1CCC(=O)C(C#N)C1 | CC(=O)C1CCC(=O)C(C#N)C1 | -10.7 | -11.3 | >99 |
| C=C(O)C1CC=C(O)C(C#N)C1 | CC(=O)C1CCC(=O)C(C#N)C1 | -19.5 | -20.2 | >99 |
| CS(=O)(=O)c1cccc(C(O)=CN)c1 | CS(=O)(=O)c1cccc(C(=O)CN)c1 | -5.5 | -6.0 | >99 |
| CS(=O)(=O)c1cccc(C(O)C=N)c1 | CS(=O)(=O)c1cccc(C(=O)CN)c1 | -7.7 | -8.6 | >99 |
| OCC1=C(O)OC(Cl)C1 | O=C1OC(Cl)CC1CO | -23.7 | -23.2 | >99 |